Enthalpies of isomers (computed, isolated molecules, 298.15 K, ±1.4 kJ/mol)

C6H12ClN

isomer	relative enthalpy (kJ/mol)
CN(C)[C@H]1C[C@@H]1CCl	163.5
CN(C)[C@H]1CC[C@@H]1Cl	145.6
CC(C)[C@H]1C[N@]1CCl	140.9
CC(C)(C)[C@H]1N[C@@H]1Cl	123.3
NC[C@H]1CC[C@@H]1CCl	113.0
N[C@H](CCl)C1CCC1	110.4
NC[C@H]1CC[C@@H](Cl)C1	35.3
CC(C)(C)CC(=N)Cl	34.2
NC[C@H]1CCC[C@H]1Cl	32.7
N[C@H]1CCC[C@@H](Cl)C1	4.3
N[C@@H]1CC[C@@H](Cl)CC1	3.0
N[C@H]1CCCC[C@@H]1Cl	0.0

C9H13ClF3NO6S

isomer	relative enthalpy (kJ/mol)
CN[C@]1(S(C)(=O)=O)O[C@@H](C(=O)OC)OC[C@]1(Cl)C(F)(F)F	7.6
CN[C@]1(S(C)(=O)=O)O[C@H](C(=O)OC)OC[C@@]1(Cl)C(F)(F)F	5.1
CN[C@]1(S(C)(=O)=O)O[C@@H](C(=O)OC)OC[C@@]1(Cl)C(F)(F)F	0.9
CN[C@]1(S(C)(=O)=O)O[C@H](C(=O)OC)OC[C@]1(Cl)C(F)(F)F	0.0